## Calculated bond dissociation enthalpies (isolated molecules, 298.15 K, ±0.02 eV)

### CC(C)C=CN=[N+]=[N-]

bond: radicals formed, bond dissociation enthalpy (eV)
C-C: methyl radical ([CH3]) + C[CH]C=CN=[N+]=[N-], 3.112
C-C: isopropyl radical (C[CH]C) + [CH]=CN=[N+]=[N-], 4.389
C-N: [CH]=CC(C)C + [N]=[N+]=[N-], 3.747
C-H: [CH2]C(C)C=CN=[N+]=[N-] + hydrogen atom ([H]), 4.423
C-H: C[C](C)C=CN=[N+]=[N-] + hydrogen atom ([H]), 3.479
C-H: CC(C)[C]=CN=[N+]=[N-] + hydrogen atom ([H]), 4.824
C-H: CC(C)C=[C]N=[N+]=[N-] + hydrogen atom ([H]), 4.702

### CN(C)C=CN=[N+]=[N-]

C-N: methyl radical ([CH3]) + C[N]C=CN=[N+]=[N-], 2.702
C-N: C[N]C + [CH]=CN=[N+]=[N-], 4.138
C-N: [CH]=CN(C)C + [N]=[N+]=[N-], 3.698
C-H: [CH2]N(C)C=CN=[N+]=[N-] + hydrogen atom ([H]), 3.947
C-H: CN(C)[C]=CN=[N+]=[N-] + hydrogen atom ([H]), 4.565
C-H: CN(C)C=[C]N=[N+]=[N-] + hydrogen atom ([H]), 4.657

### COC(=O)C=CN=[N+]=[N-]

C-O: methyl radical ([CH3]) + [N-]=[N+]=NC=CC([O])=O, 3.837
C-O: methoxy radical (C[O]) + [N-]=[N+]=NC=C[C]=O, 4.327
C-C: CO[C]=O + [CH]=CN=[N+]=[N-], 4.699
C-N: [CH]=CC(=O)OC + [N]=[N+]=[N-], 3.846
C-H: [CH2]OC(=O)C=CN=[N+]=[N-] + hydrogen atom ([H]), 4.297
C-H: COC(=O)[C]=CN=[N+]=[N-] + hydrogen atom ([H]), 5.009
C-H: COC(=O)C=[C]N=[N+]=[N-] + hydrogen atom ([H]), 4.793

### COc1ccc(C=CN=[N+]=[N-])cc1

C-O: methyl radical ([CH3]) + [N-]=[N+]=NC=Cc1ccc([O])cc1, 2.624
C-O: methoxy radical (C[O]) + [N-]=[N+]=NC=Cc1cc[c]cc1, 4.433
C-C: COc1cc[c]cc1 + [CH]=CN=[N+]=[N-], 5.170
C-N: [CH]=Cc1ccc(OC)cc1 + [N]=[N+]=[N-], 3.737
C-H: [CH2]Oc1ccc(C=CN=[N+]=[N-])cc1 + hydrogen atom ([H]), 4.237
C-H: COc1[c]cc(C=CN=[N+]=[N-])cc1 + hydrogen atom ([H]), 4.885
C-H: COc1c[c]c(C=CN=[N+]=[N-])cc1 + hydrogen atom ([H]), 4.845
C-H: COc1ccc([C]=CN=[N+]=[N-])cc1 + hydrogen atom ([H]), 4.603
C-H: COc1ccc(C=[C]N=[N+]=[N-])cc1 + hydrogen atom ([H]), 4.695

### CP(C)C=CN=[N+]=[N-]

C-P: methyl radical ([CH3]) + C[P]C=CN=[N+]=[N-], 3.003
C-P: C[P]C + [CH]=CN=[N+]=[N-], 3.786
C-N: [CH]=CP(C)C + [N]=[N+]=[N-], 3.727
C-H: [CH2]P(C)C=CN=[N+]=[N-] + hydrogen atom ([H]), 4.244
C-H: CP(C)[C]=CN=[N+]=[N-] + hydrogen atom ([H]), 4.509
C-H: CP(C)C=[C]N=[N+]=[N-] + hydrogen atom ([H]), 4.659

### CS(=O)(=O)C=CN=[N+]=[N-]

C-S: methyl radical ([CH3]) + [N-]=[N+]=NC=C[S](=O)=O, 3.144
C-S: C[S](=O)=O + [CH]=CN=[N+]=[N-], 3.585
C-N: [CH]=CS(C)(=O)=O + [N]=[N+]=[N-], 3.759
C-H: [CH2]S(=O)(=O)C=CN=[N+]=[N-] + hydrogen atom ([H]), 4.506
C-H: CS(=O)(=O)[C]=CN=[N+]=[N-] + hydrogen atom ([H]), 4.970
C-H: CS(=O)(=O)C=[C]N=[N+]=[N-] + hydrogen atom ([H]), 4.725

### CS(=O)C=CN=[N+]=[N-]

C-S: methyl radical ([CH3]) + [N-]=[N+]=NC=C[S]=O, 2.176
C-S: C[S]=O + [CH]=CN=[N+]=[N-], 2.863
C-N: [CH]=CS(C)=O + [N]=[N+]=[N-], 3.710
C-H: [CH2]S(=O)C=CN=[N+]=[N-] + hydrogen atom ([H]), 4.450
C-H: CS(=O)[C]=CN=[N+]=[N-] + hydrogen atom ([H]), 4.798
C-H: CS(=O)C=[C]N=[N+]=[N-] + hydrogen atom ([H]), 4.729

### N#CCC=CN=[N+]=[N-]

C-C: [C]#N + [CH2]C=CN=[N+]=[N-], 4.422
C-C: [CH2]C#N + [CH]=CN=[N+]=[N-], 4.122
C-N: [CH]=CCC#N + [N]=[N+]=[N-], 3.763
C-H: N#C[CH]C=CN=[N+]=[N-] + hydrogen atom ([H]), 3.381
C-H: N#CC[C]=CN=[N+]=[N-] + hydrogen atom ([H]), 4.916
C-H: N#CCC=[C]N=[N+]=[N-] + hydrogen atom ([H]), 4.732